# Isomers, calculated (isolated molecules, 298.15 K)

## C12H17N3OS (±1.1 kJ/mol)

isomer	ΔH relative to the lowest isomer listed (kJ/mol)
CS[C@H]1COCCC[C@@H]1/N=C/c1cccnn1	0
CS[C@H]1COCCC[C@H]1/N=C/c1cccnn1	4
CS[C@H]1COCCC[C@@H]1/N=C\c1cccnn1	28
CS[C@H]1COCCC[C@H]1/N=C\c1cccnn1	36

## C7H13NO2 (±0.8 kJ/mol)

isomer	ΔH relative to the lowest isomer listed (kJ/mol)
CC(C)(C)[C@H]1O[C@@H]1C(N)=O	0
CC(C)(C)[C@H]1O[C@H]1C(N)=O	15

## C12H20FN3O4 (±1.3 kJ/mol)

isomer	ΔH relative to the lowest isomer listed (kJ/mol)
CO[C@H](C)O[C@H](F)N(CC(C)=O)c1cnc(C)n1CO	0
CO[C@H](C)O[C@@H](F)N(CC(C)=O)c1cnc(C)n1CO	1

## C9H10ClN3OS (±3 kJ/mol)

isomer	ΔH relative to the lowest isomer listed (kJ/mol)
CC(=O)NNC(=S)Nc1ccc(Cl)cc1	0
C=CNC(=O)c1ccc(Cl)c(NN)c1S	87
CC[C@]1(NC(=O)c2cccnn2)S[C@H]1Cl	88

## C11H14ClF3N6O2S (±4 kJ/mol)

isomer	ΔH relative to the lowest isomer listed (kJ/mol)
CCCOc1nn([C@](Oc2cnns2)(C(F)F)N(C)CCl)nc1F	0
C=CN(C#C/C=N/O)N(C(N)=O)[C@]1([C@H](N)C(F)(F)F)C[C@@H](Cl)SN1	73

## C5H6ClN3O3 (±2 kJ/mol)

isomer	ΔH relative to the lowest isomer listed (kJ/mol)
CCNC(=O)Oc1onnc1Cl	0
N#C[C@H](CCl)C(=O)NC[N+](=O)[O-]	78

## C11H13ClO (±1 kJ/mol)

isomer	ΔH relative to the lowest isomer listed (kJ/mol)
OCC/C=C/c1cccc(CCl)c1	0
OCC/C=C\c1cccc(CCl)c1	7

## C14H20N4O3S (±1.3 kJ/mol)

isomer	ΔH relative to the lowest isomer listed (kJ/mol)
CS[C@H]1C[C@H]([C@H](O)[C@@H]2COC[C@@H](C(N)=O)C2)c2nnncc21	0
CS[C@H]1C[C@@H]([C@H](O)[C@H]2COC[C@H](C(N)=O)C2)c2nnncc21	6
CS[C@H]1C[C@H]([C@@H](O)[C@@H]2COC[C@@H](C(N)=O)C2)c2nnncc21	9
CS[C@H]1C[C@H]([C@@H](O)[C@H]2COC[C@H](C(N)=O)C2)c2nnncc21	13